## Tautomers (computed, isolated molecules, 298.15 K, machine-learned potential, ±0.4 kcal/mol)

tautomer A	tautomer B	ΔH (A to B) (kcal/mol)	ΔG (A to B) (kcal/mol)	B at equilibrium (%)
CSCC=CO	CSCCC=O	-5.3	-6.1	>99
CSCC=C[N+](=O)[O-]	CSCC=C=[N+]([O-])O	37.6	36.9	<1
Cc1ccc(C=CCC(=O)O)cc1	Cc1ccc(C=CC=C(O)O)cc1	19.6	19.4	<1